Calculated enthalpies of isomers of C11H17F3O (gas phase, 298.15 K, machine-learned potential, ±3 kJ/mol)

isomer: enthalpy above the lowest of these (kJ/mol)
- C=C[C@H](C[C@H](C=C)C(C)C)OC(F)(F)F: 91.2
- FC(F)(F)O[C@H]1CC[C@H](C2CCC2)CC1: 19.1
- CC(C)(C)[C@@H]1CCC=C[C@@H]1OC(F)(F)F: 5.5
- CC(C)(C)[C@@H]1C=CCC[C@H]1OC(F)(F)F: 0.0